# Isomers, calculated (gas phase, 298.15 K, from a machine-learned potential, ±0.3 kcal/mol)

## C4H7ClFNO

isomer	enthalpy above the lowest of these (kcal/mol)
NC(=O)CC[C@@H](F)Cl	0.0
CN(CCl)C(=O)CF	18.8
O/N=C(/CCl)CCF	52.9

## C9H15NO2S2

isomer	enthalpy above the lowest of these (kcal/mol)
O=[N+]([O-])[C@@H]1CCC[C@@H]2SCCCS[C@H]21	0.0
O=[N+]([O-])[C@@H]1CCC[C@H]2SCCCS[C@@H]12	0.0
O=[N+]([O-])[C@@H]1CCC[C@@H]2SCCCS[C@@H]21	1.5
O=[N+]([O-])[C@@H]1CCC[C@H]2SCCCS[C@H]12	1.8